Computed vibrations of O=CCNC(=O)NCO, C4H8N2O3 (isolated molecules, harmonic)

Harmonic vibrations (cm^-1): 32, 88, 100, 144, 149, 225, 265, 315, 392, 506, 511, 523, 604, 685, 733, 782, 790, 921, 972, 1073, 1087, 1100, 1116, 1203, 1245, 1256, 1295, 1374, 1412, 1413, 1443, 1483, 1505, 1511, 1565, 1743, 1783, 2975, 3027, 3054, 3083, 3151, 3597, 3617, 3794
Zero-point energy: 3.697 eV
Entropy at 298.15 K (vibrations below 60 cm^-1 counted as 60): 405.5 J/(mol K)
Rotational constants (GHz): 5.121, 0.701, 0.644